Computed conformers (gas phase, atoms numbered as in the SMILES, hydrogens last, from a machine-learned potential, ±0.1 kcal/mol)

**C=Cc1nc(C(F)F)nnc1OC(F)(F)F**

conformer: shape, energy above the lowest (kcal/mol)
1: C1-C2-C3-N4 -1°; N4-C5-C6-F7 -59°; N10-C11-O12-C13 0°; C11-O12-C13-F14 62°, 0.00
2: C1-C2-C3-N4 -179°; N4-C5-C6-F7 59°; N10-C11-O12-C13 2°; C11-O12-C13-F14 -63°, 1.19
3: C1-C2-C3-N4 0°; N4-C5-C6-F7 120°; N10-C11-O12-C13 0°; C11-O12-C13-F14 -180°, 1.74
4: C1-C2-C3-N4 2°; N4-C5-C6-F7 58°; N10-C11-O12-C13 -80°; C11-O12-C13-F14 67°, 2.10

**ONc1cnc2[nH]ccc2c1**

1: H12-O1-N2-C3 123°; O1-N2-C3-C4 159°, 0.00
2: H12-O1-N2-C3 126°; O1-N2-C3-C4 -47°, 0.56
3: H12-O1-N2-C3 50°; O1-N2-C3-C4 51°, 2.91

18
ONc1cnc2[nH]ccc2c1 conformer 1, 0.00 kcal/mol
O 0.274 -2.542 2.403
N -0.912 -2.104 1.747
C -0.618 -1.119 0.766
C -1.580 -0.924 -0.245
N -1.492 0.004 -1.192
C -0.404 0.762 -1.119
N -0.090 1.782 -1.980
C 1.110 2.331 -1.595
C 1.587 1.679 -0.491
C 0.631 0.667 -0.165
C 0.510 -0.322 0.817
H 0.080 -2.366 3.326
H -1.280 -2.933 1.296
H -2.460 -1.555 -0.270
H -0.659 2.067 -2.754
H 1.536 3.151 -2.146
H 2.507 1.900 0.021
H 1.258 -0.477 1.579

18
ONc1cnc2[nH]ccc2c1 conformer 2, 0.56 kcal/mol
O -2.631 -2.163 1.447
N -1.782 -1.113 1.928
C -0.878 -0.703 0.913
C -0.178 -1.671 0.169
N 0.751 -1.381 -0.738
C 0.995 -0.085 -0.890
N 1.907 0.452 -1.760
C 1.873 1.822 -1.649
C 0.947 2.191 -0.711
C 0.370 0.982 -0.208
C -0.616 0.643 0.720
H -2.500 -2.854 2.100
H -2.414 -0.350 2.136
H -0.403 -2.717 0.317
H 2.489 -0.085 -2.375
H 2.518 2.435 -2.253
H 0.711 3.199 -0.422
H -1.159 1.399 1.275

18
ONc1cnc2[nH]ccc2c1 conformer 3, 2.91 kcal/mol
O 1.562 2.293 2.522
N 0.252 2.109 1.992
C 0.178 0.980 1.139
C 0.669 -0.255 1.608
N 0.596 -1.390 0.921
C -0.009 -1.289 -0.258
N -0.210 -2.322 -1.134
C -0.862 -1.843 -2.245
C -1.092 -0.501 -2.107
C -0.554 -0.122 -0.837
C -0.433 1.060 -0.102
H 2.167 2.256 1.769
H 0.019 2.952 1.481
H 1.139 -0.297 2.581
H 0.081 -3.267 -0.971
H -1.114 -2.501 -3.057
H -1.586 0.130 -2.824
H -0.804 2.006 -0.479

**C[C@@H](CS)Cc1ccccc1**

1: C1-C2-C3-S4 64°; C2-C3-S4-H18 -71°; C1-C2-C5-C6 175°; C2-C5-C6-C7 102°, 0.00
2: C1-C2-C3-S4 62°; C2-C3-S4-H18 83°; C1-C2-C5-C6 177°; C2-C5-C6-C7 114°, 0.35
3: C1-C2-C3-S4 -171°; C2-C3-S4-H18 67°; C1-C2-C5-C6 66°; C2-C5-C6-C7 76°, 0.57
4: C1-C2-C3-S4 -63°; C2-C3-S4-H18 -65°; C1-C2-C5-C6 64°; C2-C5-C6-C7 73°, 0.91
5: C1-C2-C3-S4 -166°; C2-C3-S4-H18 -72°; C1-C2-C5-C6 -61°; C2-C5-C6-C7 88°, 1.09